Conformers, computed (isolated molecules, atoms numbered as in the SMILES, hydrogens last, from a machine-learned potential, ±0.4 kJ/mol)

**C(=C\[C@@H]1CC[C@@H]2CC[C@@]23CCC[C@@H]13)/c1cnon1**

| conformer | shape | ΔE (kJ/mol) |
| --- | --- | --- |
| 1 | C1-C2-C3-C4 -117°; C2-C1-C14-C15 2° | 0.00 |
| 2 | C1-C2-C3-C4 8°; C2-C1-C14-C15 2° | 3.18 |
| 3 | C1-C2-C3-C4 -116°; C2-C1-C14-C15 1° | 12.13 |
| 4 | C1-C2-C3-C4 -115°; C2-C1-C14-C15 178° | 17.13 |

**C(=C/[C@@H]1CC[C@@H]2SCN[C@H]2SC1)/c1ccccc1**

| conformer | shape | ΔE (kJ/mol) |
| --- | --- | --- |
| 1 | C1-C2-C3-C4 -131°; C2-C1-C13-C14 145° | 0.00 |
| 2 | C1-C2-C3-C4 -129°; C2-C1-C13-C14 -41° | 0.00 |
| 3 | C1-C2-C3-C4 -110°; C2-C1-C13-C14 -140° | 0.03 |
| 4 | C1-C2-C3-C4 -126°; C2-C1-C13-C14 -43° | 1.21 |
| 5 | C1-C2-C3-C4 -131°; C2-C1-C13-C14 141° | 3.92 |

**C(=C/[C@@H]1CC[C@@H]2SCO[C@H]2C1)/c1cnns1**

| conformer | shape | ΔE (kJ/mol) |
| --- | --- | --- |
| 1 | C1-C2-C3-C4 -140°; C2-C1-C12-C13 -30°; C2 on C3 axial; S7 on C6 equatorial; O9 on C10 equatorial | 0.00 |
| 2 | C1-C2-C3-C4 -136°; C2-C1-C12-C13 -36°; C2 on C3 axial; S7 on C6 equatorial; O9 on C10 equatorial | 0.15 |
| 3 | C1-C2-C3-C4 -98°; C2-C1-C12-C13 33°; C2 on C3 axial; S7 on C6 equatorial; O9 on C10 equatorial | 1.20 |
| 4 | C1-C2-C3-C4 -167°; C2-C1-C12-C13 44°; C2 on C3 axial; S7 on C6 equatorial; O9 on C10 equatorial | 5.18 |
| 5 | C1-C2-C3-C4 -124°; C2-C1-C12-C13 81°; C2 on C3 axial; S7 on C6 equatorial; O9 on C10 equatorial | 5.28 |

**C(=C\[C@@H]1CC[C@@H]2SCO[C@H]2C1)/c1cnns1**

| conformer | shape | ΔE (kJ/mol) |
| --- | --- | --- |
| 1 | C1-C2-C3-C4 -8°; C2-C1-C12-C13 -178°; C2 on C3 axial; S7 on C6 equatorial; O9 on C10 equatorial | 0.00 |
| 2 | C1-C2-C3-C4 136°; C2-C1-C12-C13 -179°; C2 on C3 axial; S7 on C6 equatorial; O9 on C10 equatorial | 0.56 |
| 3 | C1-C2-C3-C4 -8°; C2-C1-C12-C13 4°; C2 on C3 axial; S7 on C6 equatorial; O9 on C10 equatorial | 4.81 |
| 4 | C1-C2-C3-C4 -121°; C2-C1-C12-C13 0°; C2 on C3 axial; S7 on C6 equatorial; O9 on C10 equatorial | 5.48 |
| 5 | C1-C2-C3-C4 -121°; C2-C1-C12-C13 179° | 16.35 |

**C(=C/[C@@H]1CCC[C@H](C[C@@]23OCCC[C@@H]2CCO3)S1)/Cc1nnc[nH]1**

| conformer | shape | ΔE (kJ/mol) |
| --- | --- | --- |
| 1 | C1-C2-C3-C4 -170°; C6-C7-C8-C9 151°; C7-C8-C9-O10 62°; C2-C1-C19-C20 40°; C1-C19-C20-N21 66°; hydrogen bond N24-H···O10 1.98 Å | 0.00 |
| 2 | C1-C2-C3-C4 -125°; C6-C7-C8-C9 109°; C7-C8-C9-O10 -178°; C2-C1-C19-C20 -38°; C1-C19-C20-N21 133° | 14.69 |
| 3 | C1-C2-C3-C4 -128°; C6-C7-C8-C9 162°; C7-C8-C9-O10 -52°; C2-C1-C19-C20 -17°; C1-C19-C20-N21 120° | 14.81 |
| 4 | C1-C2-C3-C4 24°; C6-C7-C8-C9 79°; C7-C8-C9-O10 -68°; C2-C1-C19-C20 90°; C1-C19-C20-N21 129° | 22.18 |

**C(=C\[C@@H]1CCC[C@@H](C[C@]23OCCC[C@@H]2CCO3)S1)/Cc1nnc[nH]1**

| conformer | shape | ΔE (kJ/mol) |
| --- | --- | --- |
| 1 | C1-C2-C3-C4 -126°; C6-C7-C8-C9 -58°; C7-C8-C9-O10 -42°; C2-C1-C19-C20 -16°; C1-C19-C20-N21 122°; C2 on C3 equatorial; C8 on C7 axial; C8 on C9 axial; O17 on C9 equatorial; C15 on C14 equatorial | 0.00 |
| 2 | C1-C2-C3-C4 52°; C6-C7-C8-C9 -58°; C7-C8-C9-O10 -42°; C2-C1-C19-C20 116°; C1-C19-C20-N21 140°; C2 on C3 equatorial; C8 on C7 axial; C8 on C9 axial; O17 on C9 equatorial; C15 on C14 equatorial | 2.64 |
| 3 | C1-C2-C3-C4 -6°; C6-C7-C8-C9 -62°; C7-C8-C9-O10 -42°; C2-C1-C19-C20 113°; C1-C19-C20-N21 -113°; C2 on C3 axial; C8 on C7 equatorial; C8 on C9 axial; O17 on C9 equatorial; C15 on C14 equatorial | 5.34 |
| 4 | C1-C2-C3-C4 13°; C6-C7-C8-C9 53°; C7-C8-C9-O10 -68°; C2-C1-C19-C20 -100°; C1-C19-C20-N21 -150°; C2 on C3 equatorial; C8 on C7 axial; C8 on C9 axial; O17 on C9 equatorial; C15 on C14 equatorial | 6.79 |
| 5 | C1-C2-C3-C4 12°; C6-C7-C8-C9 -61°; C7-C8-C9-O10 -44°; C2-C1-C19-C20 -106°; C1-C19-C20-N21 -142° | 11.80 |